## Enthalpies of isomers of C6H7N5, computed (isolated molecules, 298.15 K, machine-learned potential, ±0.02 eV)

| isomer | relative enthalpy (eV) |
| --- | --- |
| NCc1n[nH]c2cncnc12 | 0.000 |
| NCc1nccc2nn[nH]c12 | 0.183 |
| NNc1ccc2c[nH]nc2n1 | 0.511 |
| C[C@](N)(C#N)c1nccnn1 | 0.870 |
| NNc1cncc2n[nH]cc12 | 0.980 |
| CN(C)c1cc(C#N)nnn1 | 1.740 |
| C#CN(C=C)Nc1ncn[nH]1 | 3.267 |
| C=Cc1nnnn1C#CCN | 3.423 |